**Calculated bond dissociation enthalpies of COCC1CN1S (isolated molecules, 298.15 K, machine-learned potential, ±1.8 kJ/mol)**

bond: radicals formed; bond dissociation enthalpy (kJ/mol)
N-S: COCC1C[N]1 + [SH]; 245
S-H: COCC1CN1[S] + [H]; 321
C-O: C[O] + [CH2]C1CN1S; 349
C-O: [CH3] + [O]CC1CN1S; 353
C-C: [CH2]OC + SN1[CH]C1; 385
C-H: CO[CH]C1CN1S + [H]; 390
C-H: [CH2]OCC1CN1S + [H]; 405
C-H: COC[C]1CN1S + [H]; 429
C-H: COCC1[CH]N1S + [H]; 434